Conformers, computed (gas phase, atoms numbered as in the SMILES, hydrogens last, ±0.4 kJ/mol)

N#CCCc1ccncc1C(=O)NCO

conformer: shape, relative energy (kJ/mol)
- 1: C2-C3-C4-C5 66°; C3-C4-C5-C6 91°; C9-C10-C11-O12 142°; C10-C11-N13-C14 -166°; C11-N13-C14-O15 110°; hydrogen bond O15-H···N1 2.05 Å, 0.0
- 2: C2-C3-C4-C5 61°; C3-C4-C5-C6 87°; C9-C10-C11-O12 136°; C10-C11-N13-C14 -174°; C11-N13-C14-O15 -69°; hydrogen bond O15-H···O12 2.26 Å, 7.0
- 3: C2-C3-C4-C5 -177°; C3-C4-C5-C6 109°; C9-C10-C11-O12 139°; C10-C11-N13-C14 174°; C11-N13-C14-O15 -66°, 12.6
- 4: C2-C3-C4-C5 -72°; C3-C4-C5-C6 11°; C9-C10-C11-O12 144°; C10-C11-N13-C14 -177°; C11-N13-C14-O15 65°, 15.0
- 5: C2-C3-C4-C5 177°; C3-C4-C5-C6 9°; C9-C10-C11-O12 142°; C10-C11-N13-C14 -177°; C11-N13-C14-O15 65°, 16.2

C1CS[C@@H]2N[C@@H]3CC[C@@H]3[C@@H]2C1

- 1: differs in other angles, 0.0
- 2: N5 on C4 equatorial; C9 on C10 axial, 1.3
- 3: N5 on C4 axial; C9 on C10 equatorial, 2.2
- 4: differs in other angles, 9.3
- 5: differs in other angles, 13.3

C1CS[C@@H]2N[C@@H]3CC[C@H]3[C@@H]2C1

- 1: differs in other angles, 0.0
- 2: N5 on C4 equatorial; C9 on C10 axial, 1.3
- 3: differs in other angles, 3.7
- 4: differs in other angles, 7.5
- 5: differs in other angles, 11.7

C1CS[C@@H]2N[C@@H]3CC[C@H]3[C@H]2C1

- 1: N5 on C4 equatorial; C9 on C10 equatorial, 0.0
- 2: N5 on C4 equatorial; C9 on C10 equatorial, 6.9
- 3: differs in other angles, 13.2

C1CS[C@@H]2N[C@H]3CC[C@@H]3[C@H]2C1

- 1: N5 on C4 equatorial; C9 on C10 equatorial, 0.0
- 2: N5 on C4 equatorial; C9 on C10 equatorial, 7.3
- 3: differs in other angles, 14.4
- 4: differs in other angles, 22.1

CN[C@@H]1CC[C@@H]2CC[C@@H](S(=O)(=O)c3ccccn3)[C@H]21

- 1: C1-N2-C3-C4 -68°; C8-C9-S10-O11 54°; C9-S10-C13-C14 133°, 0.0
- 2: C1-N2-C3-C4 -62°; C8-C9-S10-O11 -58°; C9-S10-C13-C14 -129°, 4.4
- 3: C1-N2-C3-C4 76°; C8-C9-S10-O11 54°; C9-S10-C13-C14 134°, 6.6
- 4: C1-N2-C3-C4 -68°; C8-C9-S10-O11 51°; C9-S10-C13-C14 -110°, 7.0